**Enthalpies of homolysis, computed (gas phase, 298.15 K, machine-learned potential, ±0.6 kcal/mol)**

N#CCC=CC=C[SiH3]:

bond	radicals formed	enthalpy of homolysis (kcal/mol)
C-C	[C]#N + [CH2]C=CC=C[SiH3]	99.9
C-C	[CH2]C#N + [CH]=CC=C[SiH3]	94.9
C-C	[CH]=CCC#N + [CH]=C[SiH3]	115.2
C-Si	[CH]=CC=CCC#N + [SiH3]	98.6
C-H	N#C[CH]C=CC=C[SiH3] + [H] (hydrogen atom)	76.7
C-H	N#CC[C]=CC=C[SiH3] + [H] (hydrogen atom)	111.1
C-H	N#CCC=[C]C=C[SiH3] + [H] (hydrogen atom)	102.7
C-H	N#CCC=C[C]=C[SiH3] + [H] (hydrogen atom)	99.0
C-H	N#CCC=CC=[C][SiH3] + [H] (hydrogen atom)	104.5
Si-H	N#CCC=CC=C[SiH2] + [H] (hydrogen atom)	89.6

N#CCC=CC=Cc1cccs1:

bond	radicals formed	enthalpy of homolysis (kcal/mol)
C-C	[C]#N + [CH2]C=CC=Cc1cccs1	97.3
C-C	[CH2]C#N + [CH]=CC=Cc1cccs1	95.2
C-C	[CH]=CCC#N + [CH]=Cc1cccs1	119.5
C-C	[CH]=CC=CCC#N + [c]1cccs1	124.7
C-H	N#C[CH]C=CC=Cc1cccs1 + [H] (hydrogen atom)	73.7
C-H	N#CC[C]=CC=Cc1cccs1 + [H] (hydrogen atom)	111.2
C-H	N#CCC=[C]C=Cc1cccs1 + [H] (hydrogen atom)	97.7
C-H	N#CCC=C[C]=Cc1cccs1 + [H] (hydrogen atom)	104.4
C-H	N#CCC=CC=[C]c1cccs1 + [H] (hydrogen atom)	104.4
C-H	N#CCC=CC=Cc1[c]ccs1 + [H] (hydrogen atom)	115.8
C-H	N#CCC=CC=Cc1c[c]cs1 + [H] (hydrogen atom)	115.6
C-H	N#CCC=CC=Cc1cc[c]s1 + [H] (hydrogen atom)	117.6

N#Cc1ccc(C=CC=CC(N)=O)cc1:

bond	radicals formed	enthalpy of homolysis (kcal/mol)
C-C	[C]#N + NC(=O)C=CC=Cc1cc[c]cc1	133.9
C-C	N#Cc1cc[c]cc1 + [CH]=CC=CC(N)=O	119.1
C-C	[CH]=Cc1ccc(C#N)cc1 + [CH]=CC(N)=O	118.0
C-C	[CH]=CC=Cc1ccc(C#N)cc1 + N[C]=O	100.7
C-N	N#Cc1ccc(C=CC=C[C]=O)cc1 + [NH2] (amino radical)	98.2
C-H	N#Cc1[c]cc(C=CC=CC(N)=O)cc1 + [H] (hydrogen atom)	114.4
C-H	N#Cc1c[c]c(C=CC=CC(N)=O)cc1 + [H] (hydrogen atom)	112.6
C-H	N#Cc1ccc([C]=CC=CC(N)=O)cc1 + [H] (hydrogen atom)	105.6
C-H	N#Cc1ccc(C=[C]C=CC(N)=O)cc1 + [H] (hydrogen atom)	100.0
C-H	N#Cc1ccc(C=C[C]=CC(N)=O)cc1 + [H] (hydrogen atom)	97.5
C-H	N#Cc1ccc(C=CC=[C]C(N)=O)cc1 + [H] (hydrogen atom)	110.6
N-H	N#Cc1ccc(C=CC=CC([NH])=O)cc1 + [H] (hydrogen atom)	111.3

N#Cc1ccc(C=CC=COC(F)(F)F)cc1:

bond	radicals formed	enthalpy of homolysis (kcal/mol)
C-C	[C]#N + FC(F)(F)OC=CC=Cc1cc[c]cc1	134.1
C-C	N#Cc1cc[c]cc1 + [CH]=CC=COC(F)(F)F	118.8
C-C	[CH]=Cc1ccc(C#N)cc1 + [CH]=COC(F)(F)F	120.6
C-O	[CH]=CC=Cc1ccc(C#N)cc1 + [O]C(F)(F)F	110.3
C-O	N#Cc1ccc(C=CC=C[O])cc1 + F[C](F)F	68.1
C-F	N#Cc1ccc(C=CC=CO[C](F)F)cc1 + [F] (fluorine atom)	127.8
C-H	N#Cc1[c]cc(C=CC=COC(F)(F)F)cc1 + [H] (hydrogen atom)	114.5
C-H	N#Cc1c[c]c(C=CC=COC(F)(F)F)cc1 + [H] (hydrogen atom)	112.8
C-H	N#Cc1ccc([C]=CC=COC(F)(F)F)cc1 + [H] (hydrogen atom)	104.9
C-H	N#Cc1ccc(C=[C]C=COC(F)(F)F)cc1 + [H] (hydrogen atom)	102.8
C-H	N#Cc1ccc(C=C[C]=COC(F)(F)F)cc1 + [H] (hydrogen atom)	101.5
C-H	N#Cc1ccc(C=CC=[C]OC(F)(F)F)cc1 + [H] (hydrogen atom)	113.4